Geometry and vibrations of CS(=O)(=O)NC(=S)NBr, C2H5BrN2O2S2, calculated (gas phase, Å, at the energy minimum)

14
CS(=O)(=O)NC(=S)NBr
C -0.702 1.587 0.671
S 0.775 0.650 0.862
O 0.517 -0.374 1.826
O 1.877 1.537 0.995
N 0.991 -0.092 -0.598
C 0.190 -1.075 -1.191
S 0.237 -1.302 -2.813
N -0.583 -1.742 -0.303
Br -1.554 -3.208 -0.811
H -0.541 2.339 -0.094
H -0.902 2.051 1.634
H -1.510 0.911 0.401
H 1.543 0.434 -1.260
H -0.338 -1.715 0.680

Harmonic vibrations (cm^-1): 50, 54, 125, 137, 180, 221, 264, 302, 315, 353, 510, 514, 536, 551, 566, 618, 721, 774, 885, 936, 988, 992, 1156, 1213, 1286, 1365, 1422, 1458, 1463, 1466, 1478, 3062, 3167, 3180, 3506, 3590
Zero-point energy: 235.7 kJ/mol
Entropy at 298.15 K (vibrations below 60 cm^-1 counted as 60): 430.2 J/(mol K)
Rotational constants (GHz): 1.523, 0.455, 0.382